## Conformers (computed, isolated molecules, atoms numbered as in the SMILES, hydrogens last, ±0.4 kJ/mol)

### COC(=O)[C@@H]1CC[C@@H]2CSCN[C@@H]2N1

| conformer | shape | relative energy (kJ/mol) |
| --- | --- | --- |
| 1 | C1-O2-C3-O4 -1°; O2-C3-C5-C6 -86° | 0.0 |
| 2 | C1-O2-C3-O4 1°; O2-C3-C5-C6 -43° | 1.3 |
| 3 | C1-O2-C3-O4 3°; O2-C3-C5-C6 -178° | 3.8 |
| 4 | C1-O2-C3-O4 1°; O2-C3-C5-C6 163° | 4.3 |
| 5 | C1-O2-C3-O4 1°; O2-C3-C5-C6 -41° | 4.4 |

### COC(=O)[C@@H]1CC[C@H]2CSCN[C@@H]2N1

| conformer | shape | relative energy (kJ/mol) |
| --- | --- | --- |
| 1 | C1-O2-C3-O4 1°; O2-C3-C5-C6 -37°; C3 on C5 equatorial; C9 on C8 equatorial; N12 on C13 equatorial; C7 on C8 equatorial; N14 on C13 equatorial | 0.0 |
| 2 | C1-O2-C3-O4 2°; O2-C3-C5-C6 166°; C3 on C5 equatorial; C9 on C8 equatorial; N12 on C13 equatorial; C7 on C8 equatorial; N14 on C13 equatorial | 0.4 |
| 3 | C1-O2-C3-O4 -1°; O2-C3-C5-C6 -86°; C3 on C5 equatorial; C9 on C8 equatorial; N12 on C13 equatorial; C7 on C8 equatorial; N14 on C13 equatorial | 11.0 |
| 4 | C1-O2-C3-O4 -1°; O2-C3-C5-C6 -85°; C3 on C5 equatorial; C9 on C8 equatorial; N12 on C13 equatorial; C7 on C8 equatorial; N14 on C13 equatorial | 14.7 |

### COC(=O)[C@@H]1CC[C@@H]2N[C@@H](C(F)(F)F)C[C@H]2C1

| conformer | shape | relative energy (kJ/mol) |
| --- | --- | --- |
| 1 | C1-O2-C3-O4 0°; O2-C3-C5-C6 172°; N9-C10-C11-F12 -179°; C3 on C5 axial; N9 on C8 equatorial; C15 on C16 equatorial | 0.0 |
| 2 | C1-O2-C3-O4 1°; O2-C3-C5-C6 -50°; N9-C10-C11-F12 -64°; C3 on C5 axial; N9 on C8 equatorial; C15 on C16 equatorial | 0.6 |
| 3 | C1-O2-C3-O4 0°; O2-C3-C5-C6 -46°; N9-C10-C11-F12 57°; C3 on C5 axial; N9 on C8 equatorial; C15 on C16 equatorial | 0.6 |